Conformers (computed, isolated molecules, atoms numbered as in the SMILES, hydrogens last, ±0.4 kJ/mol):

CN(C)[C@@H]1CCC[C@@H]1C#N:

{"conformer": "1", "shape": "C1-N2-C4-C5 177°", "energy_above_the_lowest_kj_per_mol": 0.0}
{"conformer": "2", "shape": "C1-N2-C4-C5 62°", "energy_above_the_lowest_kj_per_mol": 9.5}
{"conformer": "3", "shape": "C1-N2-C4-C5 -86°", "energy_above_the_lowest_kj_per_mol": 11.0}
{"conformer": "4", "shape": "C1-N2-C4-C5 -74°", "energy_above_the_lowest_kj_per_mol": 13.7}

CN(C)[C@@H]1CCC[C@H]1C#N:

{"conformer": "1", "shape": "C1-N2-C4-C5 -56°", "energy_above_the_lowest_kj_per_mol": 0.0}
{"conformer": "2", "shape": "C1-N2-C4-C5 172°", "energy_above_the_lowest_kj_per_mol": 2.3}
{"conformer": "3", "shape": "C1-N2-C4-C5 68°", "energy_above_the_lowest_kj_per_mol": 5.9}
{"conformer": "4", "shape": "C1-N2-C4-C5 -78°", "energy_above_the_lowest_kj_per_mol": 7.7}
{"conformer": "5", "shape": "C1-N2-C4-C5 49°", "energy_above_the_lowest_kj_per_mol": 9.5}

CN(C)[C@@H]1CCC[C@@H]1C=O:

{"conformer": "1", "shape": "C1-N2-C4-C5 -57°; C7-C8-C9-O10 -9°", "energy_above_the_lowest_kj_per_mol": 0.0}
{"conformer": "2", "shape": "C1-N2-C4-C5 -76°; C7-C8-C9-O10 -1°", "energy_above_the_lowest_kj_per_mol": 7.5}
{"conformer": "3", "shape": "C1-N2-C4-C5 -57°; C7-C8-C9-O10 66°", "energy_above_the_lowest_kj_per_mol": 7.7}
{"conformer": "4", "shape": "C1-N2-C4-C5 39°; C7-C8-C9-O10 -1°", "energy_above_the_lowest_kj_per_mol": 11.0}